## Conformers, calculated (isolated molecules, atoms numbered as in the SMILES, hydrogens last, from a machine-learned potential, ±0.4 kJ/mol)

### C=CO[C@@H](/C=C\SC)COC

conformer: shape | energy above the lowest (kJ/mol)
1: C1-C2-O3-C4 -1°; C2-O3-C4-C5 77°; O3-C4-C5-C6 -143°; C5-C6-S7-C8 158°; O3-C4-C9-O10 69° | 0.00
2: C1-C2-O3-C4 0°; C2-O3-C4-C5 75°; O3-C4-C5-C6 -142°; C5-C6-S7-C8 158°; O3-C4-C9-O10 69° | 1.58
3: C1-C2-O3-C4 1°; C2-O3-C4-C5 75°; O3-C4-C5-C6 -137°; C5-C6-S7-C8 155°; O3-C4-C9-O10 -72° | 2.63
4: C1-C2-O3-C4 0°; C2-O3-C4-C5 73°; O3-C4-C5-C6 31°; C5-C6-S7-C8 174°; O3-C4-C9-O10 175° | 6.02
5: C1-C2-O3-C4 175°; C2-O3-C4-C5 155°; O3-C4-C5-C6 -154°; C5-C6-S7-C8 157°; O3-C4-C9-O10 68° | 6.16

### C=CO[C@@H](/C=C/SC)OC

1: C1-C2-O3-C4 -173°; C2-O3-C4-C5 -62°; O3-C4-C5-C6 133°; C5-C6-S7-C8 170°; O3-C4-O9-C10 63° | 0.00
2: C1-C2-O3-C4 -173°; C2-O3-C4-C5 -62°; O3-C4-C5-C6 131°; C5-C6-S7-C8 -176°; O3-C4-O9-C10 63° | 0.03
3: C1-C2-O3-C4 175°; C2-O3-C4-C5 -66°; O3-C4-C5-C6 -20°; C5-C6-S7-C8 -156°; O3-C4-O9-C10 63° | 0.62
4: C1-C2-O3-C4 8°; C2-O3-C4-C5 167°; O3-C4-C5-C6 -5°; C5-C6-S7-C8 -179°; O3-C4-O9-C10 -57° | 0.87
5: C1-C2-O3-C4 172°; C2-O3-C4-C5 171°; O3-C4-C5-C6 -7°; C5-C6-S7-C8 -168°; O3-C4-O9-C10 -62° | 1.44

### C=CO[C@@H](/C=C/SC)OC(C)=O

1: C1-C2-O3-C4 2°; C2-O3-C4-C5 166°; O3-C4-C5-C6 -136°; C5-C6-S7-C8 -178°; O3-C4-O9-C10 145° | 0.00
2: C1-C2-O3-C4 -1°; C2-O3-C4-C5 166°; O3-C4-C5-C6 -4°; C5-C6-S7-C8 -179°; O3-C4-O9-C10 132° | 3.44
3: C1-C2-O3-C4 169°; C2-O3-C4-C5 159°; O3-C4-C5-C6 -11°; C5-C6-S7-C8 -158°; O3-C4-O9-C10 96° | 3.47
4: C1-C2-O3-C4 167°; C2-O3-C4-C5 167°; O3-C4-C5-C6 -126°; C5-C6-S7-C8 -177°; O3-C4-O9-C10 105° | 4.28
5: C1-C2-O3-C4 167°; C2-O3-C4-C5 161°; O3-C4-C5-C6 130°; C5-C6-S7-C8 157°; O3-C4-O9-C10 100° | 5.52

### C=CO[C@@H](/C=C\SC)c1ccncc1

1: C1-C2-O3-C4 1°; C2-O3-C4-C5 76°; O3-C4-C5-C6 -135°; C5-C6-S7-C8 155°; O3-C4-C9-C10 180° | 0.00
2: C1-C2-O3-C4 0°; C2-O3-C4-C5 76°; O3-C4-C5-C6 -136°; C5-C6-S7-C8 155°; O3-C4-C9-C10 -16° | 0.04
3: C1-C2-O3-C4 173°; C2-O3-C4-C5 168°; O3-C4-C5-C6 -140°; C5-C6-S7-C8 154°; O3-C4-C9-C10 159° | 7.76

### C=CO[C@@H](/C=C/[N+](=O)[O-])B(O)O

1: C1-C2-O3-C4 -6°; C2-O3-C4-C5 80°; O3-C4-C5-C6 6°; C5-C6-N7-O8 -179°; O3-C4-B10-O11 2° | 0.00
2: C1-C2-O3-C4 2°; C2-O3-C4-C5 166°; O3-C4-C5-C6 5°; C5-C6-N7-O8 179°; O3-C4-B10-O11 -21° | 3.63
3: C1-C2-O3-C4 -1°; C2-O3-C4-C5 72°; O3-C4-C5-C6 -158°; C5-C6-N7-O8 -178°; O3-C4-B10-O11 178° | 5.30

### C=CO[C@@H](/C=C\[N+](=O)[O-])B(O)O

1: C1-C2-O3-C4 0°; C2-O3-C4-C5 73°; O3-C4-C5-C6 -157°; C5-C6-N7-O8 160°; O3-C4-B10-O11 175°; hydrogen bond O11-H···O9 1.96 Å | 0.00
2: C1-C2-O3-C4 4°; C2-O3-C4-C5 163°; O3-C4-C5-C6 -155°; C5-C6-N7-O8 6°; O3-C4-B10-O11 172° | 14.57
3: C1-C2-O3-C4 -1°; C2-O3-C4-C5 74°; O3-C4-C5-C6 176°; C5-C6-N7-O8 -2°; O3-C4-B10-O11 -93° | 15.90
4: C1-C2-O3-C4 -155°; C2-O3-C4-C5 65°; O3-C4-C5-C6 47°; C5-C6-N7-O8 33°; O3-C4-B10-O11 -170° | 20.05
5: C1-C2-O3-C4 170°; C2-O3-C4-C5 -69°; O3-C4-C5-C6 -175°; C5-C6-N7-O8 2°; O3-C4-B10-O11 70° | 22.50